# Calculated bonds broken and formed (gas phase, 298.15 K, bond dissociation enthalpies in kcal/mol, ±0.5 kcal/mol)

Fc1cccc(Cl)n1 + hydrogen peroxide (OO) -> water (O) + Oc1ccc(F)nc1Cl: ΔH -67.2 kcal/mol
  broken: H-C in Fc1cccc(Cl)n1 116.1, O-O in hydrogen peroxide (OO) 50.1
  formed: H-O in water (O) 118.6, C-O in Oc1ccc(F)nc1Cl 114.8